Calculated tautomers (isolated molecules, 298.15 K, ±0.9 kcal/mol)

tautomer A: tautomer B, ΔH (A to B) (kcal/mol), ΔG (A to B) (kcal/mol)
CNC(CO)C(O)c1nn[nH]n1: CNC(CO)C(O)c1nnn[nH]1, -2.8, -3.5
CNC(N)=C(OC(=O)c1ncsn1)C(F)F: CN=C(N)C(OC(=O)c1ncsn1)C(F)F, -12.2, -11.3
CNC(N)=C(OC(=O)c1ncsn1)C(F)F: CNC(=N)C(OC(=O)c1ncsn1)C(F)F, -11.0, -10.9
CNC(NO)[Si](C)(C)c1cc(C)cc(NC(=O)C2CCCC2)c1: CNC(NO)[Si](C)(C)c1cc(C)cc(NC(O)=C2CCCC2)c1, 21.6, 21.7
CNC(NO)[Si](C)(C)c1cc(C)cc(NC(=O)C2CCCC2)c1: CNC(NO)[Si](C)(C)c1cc(C)cc(N=C(O)C2CCCC2)c1, 11.5, 11.5
CNC(Nc1nnco1)C(=O)Nc1cnnn1C[Si](C)(C)C: CNC(N=c1[nH]nco1)C(=O)Nc1cnnn1C[Si](C)(C)C, 5.7, 5.6
CNC(Nc1nnco1)C(=O)Nc1cnnn1C[Si](C)(C)C: CNC(N=c1[nH]nco1)C(=O)N=c1cn[nH]n1C[Si](C)(C)C, 30.7, 30.6
CNC(Nc1nnco1)C(=O)Nc1cnnn1C[Si](C)(C)C: CNC(=Nc1nnco1)C(O)Nc1cnnn1C[Si](C)(C)C, 9.8, 9.4
CNC(Nc1nnco1)C(=O)Nc1cnnn1C[Si](C)(C)C: CNC(Nc1nnco1)C(O)=Nc1cnnn1C[Si](C)(C)C, 10.5, 10.4
CNC(Sc1ccnnn1)c1[nH]c(OC(C)(C)CN)nc1C: CNC(Sc1ccnnn1)c1nc(OC(C)(C)CN)[nH]c1C, -0.8, -0.8
CNC1(B(O)O)C(NCc2c[nH]nn2)CC1(OCO)C(C)=O: CNC1(B(O)O)C(NCc2cn[nH]n2)CC1(OCO)C(C)=O, 1.2, 1.1
CNC1(B(O)O)C(NCc2c[nH]nn2)CC1(OCO)C(C)=O: CNC1(B(O)O)C(NCc2cnn[nH]2)CC1(OCO)C(C)=O, 4.2, 4.2
CNC1(B(O)O)C(NCc2c[nH]nn2)CC1(OCO)C(C)=O: C=C(O)C1(OCO)CC(NCc2cnn[nH]2)C1(NC)B(O)O, 20.5, 21.8
CNC1(B(O)O)C(NCc2c[nH]nn2)CC1(OCO)C(C)=O: C=C(O)C1(OCO)CC(NCc2cn[nH]n2)C1(NC)B(O)O, 14.6, 15.2
CNC1(C(C)=O)CCCCC1OC(F)(F)F: C=C(O)C1(NC)CCCCC1OC(F)(F)F, 11.6, 12.4
CNC1(C(CCc2nnco2)C(=O)O)CCCC1B(O)O: CNC1(C(CCc2nnco2)=C(O)O)CCCC1B(O)O, 28.8, 27.9